Bond strengths (computed, isolated molecules, 298.15 K, ±0.02 eV)

**C#Cc1cc(CO)nc(C=O)n1**

| bond | radicals formed | bond dissociation enthalpy (eV) |
| --- | --- | --- |
| C-C | [C]#C + O=Cc1n[c]cc(CO)n1 | 5.785 |
| C-C | C#Cc1c[c]nc(C=O)n1 + [CH2]O | 4.265 |
| C-O | C#Cc1cc([CH2])nc(C=O)n1 + [OH] | 3.698 |
| C-C | C#Cc1cc(CO)n[c]n1 + [CH]=O | 3.984 |
| C-H | [C]#Cc1cc(CO)nc(C=O)n1 + [H] | 5.820 |
| C-H | C#Cc1[c]c(CO)nc(C=O)n1 + [H] | 5.010 |
| C-H | C#Cc1cc([CH]O)nc(C=O)n1 + [H] | 3.393 |
| O-H | C#Cc1cc(C[O])nc(C=O)n1 + [H] | 4.624 |
| C-H | C#Cc1cc(CO)nc([C]=O)n1 + [H] | 4.000 |

**C=CCCc1cccc(C2CO2)c1**

| bond | radicals formed | bond dissociation enthalpy (eV) |
| --- | --- | --- |
| C-C | [CH]=C + [CH2]Cc1cccc(C2CO2)c1 | 4.364 |
| C-C | [CH2]C=C + [CH2]c1cccc(C2CO2)c1 | 2.722 |
| C-C | [CH2]CC=C + [c]1cccc(C2CO2)c1 | 4.467 |
| C-C | C=CCCc1c[c]ccc1 + [CH]1CO1 | 4.753 |
| C-H | [CH]=CCCc1cccc(C2CO2)c1 + [H] | 4.813 |
| C-H | C=[C]CCc1cccc(C2CO2)c1 + [H] | 4.669 |
| C-H | C=C[CH]Cc1cccc(C2CO2)c1 + [H] | 3.714 |
| C-H | C=CC[CH]c1cccc(C2CO2)c1 + [H] | 3.826 |
| C-H | C=CCCc1[c]ccc(C2CO2)c1 + [H] | 4.890 |
| C-H | C=CCCc1c[c]cc(C2CO2)c1 + [H] | 4.879 |
| C-H | C=CCCc1cc[c]c(C2CO2)c1 + [H] | 4.903 |
| C-H | C=CCCc1cccc([C]2CO2)c1 + [H] | 4.215 |
| C-H | C=CCCc1cccc(C2[CH]O2)c1 + [H] | 4.485 |
| C-H | C=CCCc1[c]c(C2CO2)ccc1 + [H] | 4.897 |